Conformers of CSc1ccc(F)nc1Cc1coc(C(=O)c2ccccc2)n1 (computed, gas phase, atoms numbered as in the SMILES, hydrogens last, ±0.1 kcal/mol)

conformer	shape	energy above the lowest (kcal/mol)
1	C1-S2-C3-C4 -88°; N8-C9-C10-C11 72°; C9-C10-C11-C12 -100°; O13-C14-C15-O16 11°; C14-C15-C17-C18 23°	0.00
2	C1-S2-C3-C4 81°; N8-C9-C10-C11 -107°; C9-C10-C11-C12 -130°; O13-C14-C15-O16 5°; C14-C15-C17-C18 -171°	1.02
3	C1-S2-C3-C4 82°; N8-C9-C10-C11 -109°; C9-C10-C11-C12 -129°; O13-C14-C15-O16 0°; C14-C15-C17-C18 -180°	1.04
4	C1-S2-C3-C4 -58°; N8-C9-C10-C11 -91°; C9-C10-C11-C12 125°; O13-C14-C15-O16 -3°; C14-C15-C17-C18 -14°	1.09
5	C1-S2-C3-C4 6°; N8-C9-C10-C11 100°; C9-C10-C11-C12 -12°; O13-C14-C15-O16 8°; C14-C15-C17-C18 11°	1.45